## Conformers (calculated, gas phase, atoms numbered as in the SMILES, hydrogens last, ±0.1 kcal/mol)

### C=C[C@H](C[C@H](C=C)C(=O)OC)c1ccncc1

{"conformer": "1", "shape": "C1-C2-C3-C4 127°; C2-C3-C4-C5 176°; C3-C4-C5-C6 -63°; C4-C5-C6-C7 113°; C4-C5-C8-O9 85°", "energy_above_the_lowest_kcal_per_mol": 0.00}
{"conformer": "2", "shape": "C1-C2-C3-C4 129°; C2-C3-C4-C5 175°; C3-C4-C5-C6 -62°; C4-C5-C6-C7 120°; C4-C5-C8-O9 48°", "energy_above_the_lowest_kcal_per_mol": 0.03}
{"conformer": "3", "shape": "C1-C2-C3-C4 3°; C2-C3-C4-C5 177°; C3-C4-C5-C6 -63°; C4-C5-C6-C7 118°; C4-C5-C8-O9 88°", "energy_above_the_lowest_kcal_per_mol": 0.20}
{"conformer": "4", "shape": "C1-C2-C3-C4 -117°; C2-C3-C4-C5 60°; C3-C4-C5-C6 -175°; C4-C5-C6-C7 -7°; C4-C5-C8-O9 19°", "energy_above_the_lowest_kcal_per_mol": 0.60}
{"conformer": "5", "shape": "C1-C2-C3-C4 -118°; C2-C3-C4-C5 179°; C3-C4-C5-C6 -63°; C4-C5-C6-C7 122°; C4-C5-C8-O9 -106°", "energy_above_the_lowest_kcal_per_mol": 0.65}

### C=C[C@@H](CC)C[C@@H](C=C)C(=O)O

{"conformer": "1", "shape": "C1-C2-C3-C4 118°; C2-C3-C4-C5 -63°; C2-C3-C6-C7 63°; C3-C6-C7-C8 65°; C6-C7-C8-C9 -115°", "energy_above_the_lowest_kcal_per_mol": 0.00}
{"conformer": "2", "shape": "C1-C2-C3-C4 121°; C2-C3-C4-C5 -61°; C2-C3-C6-C7 177°; C3-C6-C7-C8 -175°; C6-C7-C8-C9 -121°", "energy_above_the_lowest_kcal_per_mol": 1.01}
{"conformer": "3", "shape": "C1-C2-C3-C4 124°; C2-C3-C4-C5 -65°; C2-C3-C6-C7 -65°; C3-C6-C7-C8 163°; C6-C7-C8-C9 -121°", "energy_above_the_lowest_kcal_per_mol": 2.18}
{"conformer": "4", "shape": "C1-C2-C3-C4 -16°; C2-C3-C4-C5 -69°; C2-C3-C6-C7 170°; C3-C6-C7-C8 -175°; C6-C7-C8-C9 -119°", "energy_above_the_lowest_kcal_per_mol": 2.22}
{"conformer": "5", "shape": "C1-C2-C3-C4 -9°; C2-C3-C4-C5 -171°; C2-C3-C6-C7 -61°; C3-C6-C7-C8 164°; C6-C7-C8-C9 -122°", "energy_above_the_lowest_kcal_per_mol": 2.97}

### C=C[C@@H](CC)C[C@@H](C=C)C(N)=O

{"conformer": "1", "shape": "C1-C2-C3-C4 116°; C2-C3-C4-C5 -65°; C2-C3-C6-C7 57°; C3-C6-C7-C8 57°; C6-C7-C8-C9 101°", "energy_above_the_lowest_kcal_per_mol": 0.00}
{"conformer": "2", "shape": "C1-C2-C3-C4 107°; C2-C3-C4-C5 -63°; C2-C3-C6-C7 76°; C3-C6-C7-C8 -67°; C6-C7-C8-C9 -119°", "energy_above_the_lowest_kcal_per_mol": 0.25}
{"conformer": "3", "shape": "C1-C2-C3-C4 117°; C2-C3-C4-C5 68°; C2-C3-C6-C7 179°; C3-C6-C7-C8 -179°; C6-C7-C8-C9 4°", "energy_above_the_lowest_kcal_per_mol": 0.53}
{"conformer": "4", "shape": "C1-C2-C3-C4 123°; C2-C3-C4-C5 -62°; C2-C3-C6-C7 174°; C3-C6-C7-C8 175°; C6-C7-C8-C9 111°", "energy_above_the_lowest_kcal_per_mol": 0.55}
{"conformer": "5", "shape": "C1-C2-C3-C4 -13°; C2-C3-C4-C5 -70°; C2-C3-C6-C7 -67°; C3-C6-C7-C8 160°; C6-C7-C8-C9 -119°", "energy_above_the_lowest_kcal_per_mol": 0.71}